## Calculated conformers (isolated molecules, atoms numbered as in the SMILES, hydrogens last, ±0.4 kJ/mol)

### CN[C@@H]1CN[C@@H]2[C@@H](CCO)CCO[C@]2(OC(F)(F)F)[C@@H]1C=O

| conformer | shape | ΔE (kJ/mol) |
| --- | --- | --- |
| 1 | C1-N2-C3-C4 -68°; C6-C7-C8-C9 67°; C7-C8-C9-O10 -179°; C8-C9-O10-H37 -59°; O13-C14-O15-C16 -69° | 0.0 |
| 2 | C1-N2-C3-C4 -165°; C6-C7-C8-C9 -103°; C7-C8-C9-O10 59°; C8-C9-O10-H37 24°; O13-C14-O15-C16 -67°; hydrogen bond O10-H···N5 2.05 Å | 3.4 |
| 3 | C1-N2-C3-C4 80°; C6-C7-C8-C9 -163°; C7-C8-C9-O10 -179°; C8-C9-O10-H37 -59°; O13-C14-O15-C16 -69°; hydrogen bond N5-H···O22 2.13 Å | 5.6 |
| 4 | C1-N2-C3-C4 -156°; C6-C7-C8-C9 -154°; C7-C8-C9-O10 -62°; C8-C9-O10-H37 -176°; O13-C14-O15-C16 164° | 7.2 |
| 5 | C1-N2-C3-C4 -70°; C6-C7-C8-C9 -163°; C7-C8-C9-O10 -179°; C8-C9-O10-H37 -179°; O13-C14-O15-C16 -163° | 10.0 |

### CN[C@@H]1CN[C@@H]2[C@H](CCO)CCO[C@@]2(OC(F)(F)F)[C@@H]1C=O

| conformer | shape | ΔE (kJ/mol) |
| --- | --- | --- |
| 1 | C1-N2-C3-C4 -169°; C6-C7-C8-C9 107°; C7-C8-C9-O10 -61°; C8-C9-O10-H37 179°; O13-C14-O15-C16 45°; hydrogen bond N2-H···O22 2.28 Å; hydrogen bond N5-H···O10 2.10 Å | 0.0 |
| 2 | C1-N2-C3-C4 -77°; C6-C7-C8-C9 -67°; C7-C8-C9-O10 -70°; C8-C9-O10-H37 173°; O13-C14-O15-C16 38°; hydrogen bond N2-H···O15 2.30 Å | 2.2 |
| 3 | C1-N2-C3-C4 -168°; C6-C7-C8-C9 174°; C7-C8-C9-O10 -174°; C8-C9-O10-H37 -175°; O13-C14-O15-C16 44°; hydrogen bond N2-H···O22 2.28 Å | 9.1 |
| 4 | C1-N2-C3-C4 -177°; C6-C7-C8-C9 -63°; C7-C8-C9-O10 77°; C8-C9-O10-H37 -99°; O13-C14-O15-C16 44°; hydrogen bond N5-H···O10 2.12 Å; hydrogen bond O10-H···O15 2.08 Å | 9.6 |
| 5 | C1-N2-C3-C4 -63°; C6-C7-C8-C9 175°; C7-C8-C9-O10 -58°; C8-C9-O10-H37 -71°; O13-C14-O15-C16 44°; hydrogen bond N2-H···O22 2.14 Å | 10.4 |

### CN[C@@H]1CN[C@@H]2[C@H](CCO)CCO[C@]2(OC(F)(F)F)[C@H]1C=O

| conformer | shape | ΔE (kJ/mol) |
| --- | --- | --- |
| 1 | C1-N2-C3-C4 -61°; C6-C7-C8-C9 58°; C7-C8-C9-O10 173°; C8-C9-O10-H37 65°; O13-C14-O15-C16 -62°; N2 on C3 axial; C7 on C6 equatorial; O13 on C14 axial; O15 on C14 equatorial; C21 on C20 axial; N5 on C6 axial; C8 on C7 equatorial; O15 on C14 axial; C20 on C14 equatorial; hydrogen bond N2-H···O13 2.18 Å | 0.0 |
| 2 | C1-N2-C3-C4 41°; C6-C7-C8-C9 -69°; C7-C8-C9-O10 79°; C8-C9-O10-H37 -59°; O13-C14-O15-C16 -59°; N2 on C3 axial; C7 on C6 equatorial; O13 on C14 axial; O15 on C14 equatorial; C21 on C20 axial; N5 on C6 axial; C8 on C7 equatorial; O15 on C14 axial; C20 on C14 equatorial; hydrogen bond O10-H···N5 1.85 Å | 14.2 |
| 3 | C1-N2-C3-C4 -58°; C6-C7-C8-C9 154°; C7-C8-C9-O10 64°; C8-C9-O10-H37 180°; O13-C14-O15-C16 -41°; hydrogen bond N2-H···O13 2.21 Å | 20.3 |
| 4 | C1-N2-C3-C4 55°; C6-C7-C8-C9 167°; C7-C8-C9-O10 -179°; C8-C9-O10-H37 179°; O13-C14-O15-C16 -61° | 27.1 |
| 5 | C1-N2-C3-C4 -165°; C6-C7-C8-C9 170°; C7-C8-C9-O10 -64°; C8-C9-O10-H37 65°; O13-C14-O15-C16 156° | 29.4 |